Enthalpies of homolysis (calculated, isolated molecules, 298.15 K, some bonds left out, ±0.6 kcal/mol)

**C[Si](C)(C)CSSCc1ccc(F)cc1**

{"bond": "C-Si", "radicals_formed": "methyl radical ([CH3]) + C[Si](C)CSSCc1ccc(F)cc1", "enthalpy_of_homolysis_kcal_per_mol": 92.6}
{"bond": "C-Si", "radicals_formed": "C[Si](C)C + [CH2]SSCc1ccc(F)cc1", "enthalpy_of_homolysis_kcal_per_mol": 88.2}
{"bond": "C-S", "radicals_formed": "[CH2][Si](C)(C)C + Fc1ccc(CS[S])cc1", "enthalpy_of_homolysis_kcal_per_mol": 60.6}
{"bond": "S-S", "radicals_formed": "C[Si](C)(C)C[S] + Fc1ccc(C[S])cc1", "enthalpy_of_homolysis_kcal_per_mol": 66.4}
{"bond": "C-S", "radicals_formed": "C[Si](C)(C)CS[S] + [CH2]c1ccc(F)cc1", "enthalpy_of_homolysis_kcal_per_mol": 49.2}
{"bond": "C-C", "radicals_formed": "[CH2]SSC[Si](C)(C)C + Fc1cc[c]cc1", "enthalpy_of_homolysis_kcal_per_mol": 100.5}
{"bond": "C-F", "radicals_formed": "C[Si](C)(C)CSSCc1cc[c]cc1 + fluorine atom ([F])", "enthalpy_of_homolysis_kcal_per_mol": 126.5}
{"bond": "C-H", "radicals_formed": "[CH2][Si](C)(C)CSSCc1ccc(F)cc1 + hydrogen atom ([H])", "enthalpy_of_homolysis_kcal_per_mol": 101.3}
{"bond": "C-H", "radicals_formed": "C[Si](C)(C)[CH]SSCc1ccc(F)cc1 + hydrogen atom ([H])", "enthalpy_of_homolysis_kcal_per_mol": 91.4}
{"bond": "C-H", "radicals_formed": "C[Si](C)(C)CSS[CH]c1ccc(F)cc1 + hydrogen atom ([H])", "enthalpy_of_homolysis_kcal_per_mol": 87.4}
{"bond": "C-H", "radicals_formed": "C[Si](C)(C)CSSCc1[c]cc(F)cc1 + hydrogen atom ([H])", "enthalpy_of_homolysis_kcal_per_mol": 113.6}
{"bond": "C-H", "radicals_formed": "C[Si](C)(C)CSSCc1c[c]c(F)cc1 + hydrogen atom ([H])", "enthalpy_of_homolysis_kcal_per_mol": 115.1}

**Cc1ccc(CSSCB(O)O)cc1**

{"bond": "C-C", "radicals_formed": "methyl radical ([CH3]) + OB(O)CSSCc1cc[c]cc1", "enthalpy_of_homolysis_kcal_per_mol": 105.0}
{"bond": "C-C", "radicals_formed": "Cc1cc[c]cc1 + [CH2]SSCB(O)O", "enthalpy_of_homolysis_kcal_per_mol": 100.6}
{"bond": "C-S", "radicals_formed": "[CH2]c1ccc(C)cc1 + OB(O)CS[S]", "enthalpy_of_homolysis_kcal_per_mol": 48.3}
{"bond": "S-S", "radicals_formed": "Cc1ccc(C[S])cc1 + OB(O)C[S]", "enthalpy_of_homolysis_kcal_per_mol": 68.1}
{"bond": "C-S", "radicals_formed": "Cc1ccc(CS[S])cc1 + [CH2]B(O)O", "enthalpy_of_homolysis_kcal_per_mol": 58.4}
{"bond": "C-B", "radicals_formed": "[CH2]SSCc1ccc(C)cc1 + O[B]O", "enthalpy_of_homolysis_kcal_per_mol": 100.9}
{"bond": "B-O", "radicals_formed": "Cc1ccc(CSSC[B]O)cc1 + hydroxyl radical ([OH])", "enthalpy_of_homolysis_kcal_per_mol": 149.7}
{"bond": "C-H", "radicals_formed": "[CH2]c1ccc(CSSCB(O)O)cc1 + hydrogen atom ([H])", "enthalpy_of_homolysis_kcal_per_mol": 89.6}
{"bond": "C-H", "radicals_formed": "Cc1[c]cc(CSSCB(O)O)cc1 + hydrogen atom ([H])", "enthalpy_of_homolysis_kcal_per_mol": 112.7}
{"bond": "C-H", "radicals_formed": "Cc1c[c]c(CSSCB(O)O)cc1 + hydrogen atom ([H])", "enthalpy_of_homolysis_kcal_per_mol": 112.9}
{"bond": "C-H", "radicals_formed": "Cc1ccc([CH]SSCB(O)O)cc1 + hydrogen atom ([H])", "enthalpy_of_homolysis_kcal_per_mol": 87.3}
{"bond": "C-H", "radicals_formed": "Cc1ccc(CSS[CH]B(O)O)cc1 + hydrogen atom ([H])", "enthalpy_of_homolysis_kcal_per_mol": 89.6}
{"bond": "O-H", "radicals_formed": "Cc1ccc(CSSCB([O])O)cc1 + hydrogen atom ([H])", "enthalpy_of_homolysis_kcal_per_mol": 114.8}

**Cc1ccc(CSSCCC#N)cc1**

{"bond": "C-C", "radicals_formed": "methyl radical ([CH3]) + N#CCCSSCc1cc[c]cc1", "enthalpy_of_homolysis_kcal_per_mol": 104.5}
{"bond": "C-C", "radicals_formed": "Cc1cc[c]cc1 + [CH2]SSCCC#N", "enthalpy_of_homolysis_kcal_per_mol": 101.4}
{"bond": "C-S", "radicals_formed": "[CH2]c1ccc(C)cc1 + N#CCCS[S]", "enthalpy_of_homolysis_kcal_per_mol": 51.5}
{"bond": "S-S", "radicals_formed": "Cc1ccc(C[S])cc1 + N#CCC[S]", "enthalpy_of_homolysis_kcal_per_mol": 70.8}
{"bond": "C-S", "radicals_formed": "Cc1ccc(CS[S])cc1 + [CH2]CC#N", "enthalpy_of_homolysis_kcal_per_mol": 63.1}
{"bond": "C-C", "radicals_formed": "[CH2]SSCc1ccc(C)cc1 + [CH2]C#N", "enthalpy_of_homolysis_kcal_per_mol": 79.8}
{"bond": "C-C", "radicals_formed": "[CH2]CSSCc1ccc(C)cc1 + [C]#N", "enthalpy_of_homolysis_kcal_per_mol": 121.0}
{"bond": "C-H", "radicals_formed": "[CH2]c1ccc(CSSCCC#N)cc1 + hydrogen atom ([H])", "enthalpy_of_homolysis_kcal_per_mol": 90.0}
{"bond": "C-H", "radicals_formed": "Cc1[c]cc(CSSCCC#N)cc1 + hydrogen atom ([H])", "enthalpy_of_homolysis_kcal_per_mol": 113.0}
{"bond": "C-H", "radicals_formed": "Cc1c[c]c(CSSCCC#N)cc1 + hydrogen atom ([H])", "enthalpy_of_homolysis_kcal_per_mol": 112.6}
{"bond": "C-H", "radicals_formed": "Cc1ccc([CH]SSCCC#N)cc1 + hydrogen atom ([H])", "enthalpy_of_homolysis_kcal_per_mol": 88.1}
{"bond": "C-H", "radicals_formed": "Cc1ccc(CSS[CH]CC#N)cc1 + hydrogen atom ([H])", "enthalpy_of_homolysis_kcal_per_mol": 95.0}
{"bond": "C-H", "radicals_formed": "Cc1ccc(CSSC[CH]C#N)cc1 + hydrogen atom ([H])", "enthalpy_of_homolysis_kcal_per_mol": 93.3}

**Cc1ccc(CSSCN(C)C)cc1**

{"bond": "C-C", "radicals_formed": "methyl radical ([CH3]) + CN(C)CSSCc1cc[c]cc1", "enthalpy_of_homolysis_kcal_per_mol": 102.4}
{"bond": "C-C", "radicals_formed": "Cc1cc[c]cc1 + [CH2]SSCN(C)C", "enthalpy_of_homolysis_kcal_per_mol": 98.4}
{"bond": "C-S", "radicals_formed": "[CH2]c1ccc(C)cc1 + CN(C)CS[S]", "enthalpy_of_homolysis_kcal_per_mol": 48.6}
{"bond": "S-S", "radicals_formed": "Cc1ccc(C[S])cc1 + CN(C)C[S]", "enthalpy_of_homolysis_kcal_per_mol": 67.2}
{"bond": "C-S", "radicals_formed": "Cc1ccc(CS[S])cc1 + [CH2]N(C)C", "enthalpy_of_homolysis_kcal_per_mol": 53.5}
{"bond": "C-N", "radicals_formed": "[CH2]SSCc1ccc(C)cc1 + C[N]C", "enthalpy_of_homolysis_kcal_per_mol": 75.9}
{"bond": "C-N", "radicals_formed": "C[N]CSSCc1ccc(C)cc1 + methyl radical ([CH3])", "enthalpy_of_homolysis_kcal_per_mol": 80.1}
{"bond": "C-H", "radicals_formed": "[CH2]c1ccc(CSSCN(C)C)cc1 + hydrogen atom ([H])", "enthalpy_of_homolysis_kcal_per_mol": 89.3}
{"bond": "C-H", "radicals_formed": "Cc1[c]cc(CSSCN(C)C)cc1 + hydrogen atom ([H])", "enthalpy_of_homolysis_kcal_per_mol": 111.4}
{"bond": "C-H", "radicals_formed": "Cc1c[c]c(CSSCN(C)C)cc1 + hydrogen atom ([H])", "enthalpy_of_homolysis_kcal_per_mol": 112.8}
{"bond": "C-H", "radicals_formed": "Cc1ccc([CH]SSCN(C)C)cc1 + hydrogen atom ([H])", "enthalpy_of_homolysis_kcal_per_mol": 87.2}
{"bond": "C-H", "radicals_formed": "Cc1ccc(CSS[CH]N(C)C)cc1 + hydrogen atom ([H])", "enthalpy_of_homolysis_kcal_per_mol": 86.9}
{"bond": "C-H", "radicals_formed": "[CH2]N(C)CSSCc1ccc(C)cc1 + hydrogen atom ([H])", "enthalpy_of_homolysis_kcal_per_mol": 91.9}

**ClCCSSCBr**

{"bond": "C-Cl", "radicals_formed": "chlorine atom ([Cl]) + [CH2]CSSCBr", "enthalpy_of_homolysis_kcal_per_mol": 83.5}
{"bond": "C-C", "radicals_formed": "[CH2]Cl + [CH2]SSCBr", "enthalpy_of_homolysis_kcal_per_mol": 83.8}
{"bond": "C-S", "radicals_formed": "[CH2]CCl + [S]SCBr", "enthalpy_of_homolysis_kcal_per_mol": 60.7}
{"bond": "S-S", "radicals_formed": "[S]CCCl + [S]CBr", "enthalpy_of_homolysis_kcal_per_mol": 66.8}
{"bond": "C-S", "radicals_formed": "[S]SCCCl + [CH2]Br", "enthalpy_of_homolysis_kcal_per_mol": 58.2}
{"bond": "C-Br", "radicals_formed": "[CH2]SSCCCl + bromine atom ([Br])", "enthalpy_of_homolysis_kcal_per_mol": 63.6}
{"bond": "C-H", "radicals_formed": "Cl[CH]CSSCBr + hydrogen atom ([H])", "enthalpy_of_homolysis_kcal_per_mol": 97.7}
{"bond": "C-H", "radicals_formed": "ClC[CH]SSCBr + hydrogen atom ([H])", "enthalpy_of_homolysis_kcal_per_mol": 94.0}
{"bond": "C-H", "radicals_formed": "ClCCSS[CH]Br + hydrogen atom ([H])", "enthalpy_of_homolysis_kcal_per_mol": 94.3}

**Clc1ccc(CSSCOc2ccccc2)cc1**

{"bond": "C-Cl", "radicals_formed": "chlorine atom ([Cl]) + [c]1ccc(CSSCOc2ccccc2)cc1", "enthalpy_of_homolysis_kcal_per_mol": 97.3}
{"bond": "C-C", "radicals_formed": "Clc1cc[c]cc1 + [CH2]SSCOc1ccccc1", "enthalpy_of_homolysis_kcal_per_mol": 101.3}
{"bond": "C-S", "radicals_formed": "[CH2]c1ccc(Cl)cc1 + [S]SCOc1ccccc1", "enthalpy_of_homolysis_kcal_per_mol": 52.1}
{"bond": "S-S", "radicals_formed": "[S]Cc1ccc(Cl)cc1 + [S]COc1ccccc1", "enthalpy_of_homolysis_kcal_per_mol": 70.1}
{"bond": "C-S", "radicals_formed": "[S]SCc1ccc(Cl)cc1 + [CH2]Oc1ccccc1", "enthalpy_of_homolysis_kcal_per_mol": 59.9}
{"bond": "C-O", "radicals_formed": "[CH2]SSCc1ccc(Cl)cc1 + phenoxy radical ([O]c1ccccc1)", "enthalpy_of_homolysis_kcal_per_mol": 63.2}
{"bond": "C-H", "radicals_formed": "Clc1[c]cc(CSSCOc2ccccc2)cc1 + hydrogen atom ([H])", "enthalpy_of_homolysis_kcal_per_mol": 114.5}
{"bond": "C-H", "radicals_formed": "Clc1c[c]c(CSSCOc2ccccc2)cc1 + hydrogen atom ([H])", "enthalpy_of_homolysis_kcal_per_mol": 113.3}
{"bond": "C-H", "radicals_formed": "Clc1ccc([CH]SSCOc2ccccc2)cc1 + hydrogen atom ([H])", "enthalpy_of_homolysis_kcal_per_mol": 86.9}
{"bond": "C-H", "radicals_formed": "Clc1ccc(CSS[CH]Oc2ccccc2)cc1 + hydrogen atom ([H])", "enthalpy_of_homolysis_kcal_per_mol": 92.9}
{"bond": "C-H", "radicals_formed": "Clc1ccc(CSSCOc2[c]cccc2)cc1 + hydrogen atom ([H])", "enthalpy_of_homolysis_kcal_per_mol": 112.6}
{"bond": "C-H", "radicals_formed": "Clc1ccc(CSSCOc2c[c]ccc2)cc1 + hydrogen atom ([H])", "enthalpy_of_homolysis_kcal_per_mol": 112.8}
{"bond": "C-H", "radicals_formed": "Clc1ccc(CSSCOc2cc[c]cc2)cc1 + hydrogen atom ([H])", "enthalpy_of_homolysis_kcal_per_mol": 113.8}